# Geometry, computed (gas phase, Å, at the energy minimum)

## C[Si](C)(C)N(O)C1CCCCC1, C9H21NOSi

33
C[Si](C)(C)N(O)C1CCCCC1
H 1.10 2.70 2.25
O 0.24 -1.93 0.79
H 3.30 2.90 1.10
C 0.68 0.22 -0.14
H -2.78 0.25 1.28
H -1.59 -3.04 -2.09
H -0.62 1.15 1.31
H 2.30 -0.50 -1.34
H -3.87 -1.04 0.79
H 4.03 1.06 -0.43
H 3.12 1.33 1.86
H -2.46 -1.41 1.79
H -1.55 0.04 -2.75
C -2.18 0.17 -1.87
H 0.32 0.86 -0.95
N -0.08 -1.02 -0.29
C 2.97 1.27 -0.28
C -2.16 -2.82 -1.19
H -3.22 -2.93 -1.43
H 0.73 0.26 2.00
H 0.80 -2.58 0.36
H 0.90 2.93 0.52
C 0.45 0.94 1.19
C 2.74 1.97 1.05
H -3.22 0.08 -2.19
C -2.82 -0.79 0.96
H 2.66 1.94 -1.09
C 1.26 2.23 1.28
Si -1.80 -1.10 -0.57
C 2.17 -0.03 -0.37
H -1.91 -3.57 -0.44
H -2.04 1.19 -1.50
H 2.53 -0.72 0.39

Rotational constants (GHz): 1.486, 0.454, 0.434

## C[Si](C)(C)N(O)CN(c1coc(N)c1)c1ccc(/C=N\O)s1, C13H20N4O3SSi

42
C[Si](C)(C)N(O)CN(c1coc(N)c1)c1ccc(/C=N\O)s1
C -1.90 2.53 -1.52
C 0.28 -1.80 -1.75
H -2.01 -0.61 -2.71
H -0.24 0.82 4.95
C -2.46 3.85 -1.44
H 1.93 2.43 3.38
H 0.15 -1.15 -3.92
N 0.47 -4.03 -4.57
C 0.36 -3.27 -3.42
H 0.11 -4.96 -4.45
C 1.12 -0.44 0.13
C 1.66 1.91 2.46
H -1.01 -1.75 1.36
C -0.52 0.38 3.98
Si 0.96 0.24 2.87
H 0.06 -3.58 -5.37
H 3.15 -0.93 3.04
C 0.41 -3.05 -1.24
H 1.63 0.52 0.08
C -1.74 0.29 -2.19
H 1.86 -1.86 3.81
H -3.31 1.66 -2.90
H 2.56 -0.46 4.63
C 0.24 -1.94 -3.19
H -3.33 4.03 -2.05
H -0.78 5.42 0.44
H -1.28 1.02 3.53
N -2.09 4.88 -0.76
H 0.50 -3.44 -0.24
H 2.57 1.84 1.86
O -0.08 -1.80 1.61
N 0.39 -0.46 1.36
H 0.94 2.52 1.92
C -2.43 1.51 -2.29
O 0.48 -3.96 -2.27
H -0.96 -0.60 4.17
C -0.65 0.38 -1.35
N 0.27 -0.60 -1.04
O -0.95 4.58 0.01
C 2.26 -0.85 3.66
S -0.50 1.96 -0.66
H 1.87 -1.24 0.07

Rotational constants (GHz): 0.260, 0.188, 0.118